## Geometry of O=C(NC#Cc1n[nH]c(S(=O)(=O)N/C=N/O)n1)c1cnoc1, C9H7N7O5S (computed, isolated molecules, Å, at the energy minimum)

29
O=C(NC#Cc1n[nH]c(S(=O)(=O)N/C=N/O)n1)c1cnoc1 C9H7N7O5S
O 5.146 1.042 -0.381
C 3.938 0.948 -0.379
N 3.172 2.039 -0.769
C 1.838 2.067 -0.902
C 0.639 2.061 -1.024
C -0.766 1.866 -1.029
N -1.591 2.373 -1.940
N -2.774 1.858 -1.568
C -2.621 1.084 -0.483
S -3.950 0.185 0.247
O -4.156 0.678 1.559
O -4.965 0.176 -0.749
N -3.374 -1.331 0.386
C -2.381 -1.598 1.349
N -1.380 -2.290 0.988
O -0.553 -2.542 2.081
N -1.364 1.061 -0.100
C 3.270 -0.300 0.023
C 4.008 -1.501 0.246
N 3.249 -2.488 0.616
O 1.952 -1.954 0.662
C 1.988 -0.666 0.309
H 3.714 2.847 -1.034
H -3.618 2.046 -2.083
H -3.247 -1.808 -0.498
H -2.542 -1.206 2.344
H 0.259 -2.848 1.665
H 5.069 -1.644 0.136
H 1.040 -0.155 0.327

Rotational constants (GHz): 0.438, 0.158, 0.121